A distorted molecule: computed positions (Å) and forces (kcal/mol/Å, ±0.2); atoms in the order of the SMILES, hydrogens last

## COc1ccc(C[C@](N)(O)S(C)(=O)=O)cc1

Energy above the relaxed shape: 181.5 kcal/mol

31
positions, forces
C -0.170 -2.685 3.937 -133.4 75.9 64.1
O -0.512 -1.194 3.721 -2.8 -65.6 -2.2
C -0.116 -0.616 2.483 -66.6 -73.9 182.3
C -0.592 0.570 2.401 4.4 199.6 -124.6
C -0.017 1.357 1.189 6.4 -158.2 35.3
C 0.790 0.605 0.224 -22.9 43.0 65.8
C 1.176 1.426 -1.006 23.5 -224.6 -35.0
C 0.095 1.528 -2.159 166.3 -41.0 32.7
N 0.851 2.180 -3.119 -346.8 60.6 -72.3
O -0.946 2.132 -1.747 -117.7 26.4 40.7
S -0.392 -0.085 -2.818 30.8 -116.6 133.6
C -1.557 -0.770 -1.519 -164.8 100.0 -212.5
O 0.721 -1.113 -2.665 -49.9 72.2 -34.0
O -1.162 0.167 -3.960 -13.6 9.3 -62.9
C 1.266 -0.707 0.637 -96.5 138.1 34.7
C 0.777 -1.226 1.801 118.8 -137.9 -121.5
H 0.806 -2.710 4.035 108.3 -13.6 11.8
H -0.732 -2.946 4.944 31.4 16.7 -45.5
H -0.576 -3.320 3.219 -12.0 -17.3 -36.0
H -1.282 1.155 3.008 6.8 -21.1 6.0
H -0.341 2.291 0.973 -20.5 63.1 -11.6
H 2.187 0.736 -1.374 -62.4 52.4 7.0
H 1.491 2.301 -0.733 34.7 120.8 28.5
H 0.253 2.073 -4.028 47.2 17.2 36.5
H 1.684 2.091 -3.243 279.2 -45.1 -31.2
H -1.040 3.048 -1.939 10.2 20.9 -13.8
H -2.084 -1.596 -2.052 20.6 5.7 19.6
H -2.565 0.117 -1.380 73.0 -58.1 -11.4
H -1.169 -0.828 -0.678 86.7 -29.3 174.3
H 1.812 -1.166 -0.009 80.7 -73.5 -82.8
H 1.077 -2.360 1.814 -18.7 53.9 24.7